**Bonds broken and formed (computed, isolated molecules, 298.15 K, bond dissociation enthalpies in kJ/mol, ±2 kJ/mol)**

NCc1cocc1O + N (ammonia) → NO (hydroxylamine) + NCc1ccoc1; broken O-C in NCc1cocc1O 492.6, N-H in N (ammonia) 448.6; formed O-N in NO (hydroxylamine) 265.9, C-H in NCc1ccoc1 501.1; ΔH 941.2 - 767.0 = 174.2 kJ/mol

NCc1cocc1[N+](=O)[O-] + CCl (chloromethane) → CN (methylamine) + O=[N+]([O-])c1cocc1CCl; broken N-C in NCc1cocc1[N+](=O)[O-] 316.7, C-Cl in CCl (chloromethane) 349.7; formed N-C in CN (methylamine) 352.4, C-Cl in O=[N+]([O-])c1cocc1CCl 303.9; ΔH 666.4 - 656.3 = 10.1 kJ/mol

Nc1ccoc1 + N (ammonia) → NN (hydrazine) + c1ccoc1 (furan); broken N-C in Nc1ccoc1 446.6, N-H in N (ammonia) 448.6; formed N-N in NN (hydrazine) 273.5, C-H in c1ccoc1 (furan) 502.0; ΔH 895.2 - 775.5 = 119.7 kJ/mol